A relaxed molecule, calculated positions (Å). Atoms in no particular order

Positions:
H1 0.011 1.731 -1.634
O2 -1.624 1.509 2.919
C3 0.124 1.239 0.801
C4 1.190 -0.493 -0.706
H5 0.370 -2.464 -0.423
H6 -0.697 1.046 -3.051
H7 2.158 -0.852 -1.058
N8 -1.783 0.630 2.110
H9 -1.516 -0.970 -0.102
O10 -0.208 2.397 0.819
C11 0.543 -1.565 0.165
H12 1.211 -1.813 0.990
O13 0.116 -1.256 -2.688
O14 -2.812 0.033 1.855
N15 -0.123 0.938 -2.234
H16 1.806 1.593 -0.417
C17 1.395 0.756 0.143
C18 0.349 -0.304 -1.968
C19 -0.791 -1.085 0.704
H20 -1.198 -1.791 1.420
H21 2.098 0.521 0.945
N22 -0.617 0.201 1.407

Bonds of each atom but hydrogen, with their lengths:
O2: N8 1.205
C3: O10 1.205, C17 1.511, N22 1.412
C4: H7 1.091, C11 1.525, C17 1.524, C18 1.528
N8: O2 1.205, O14 1.217, N22 1.428
O10: C3 1.205
C11: C4 1.525, H5 1.088, H12 1.090, C19 1.517
O13: C18 1.216
O14: N8 1.217
N15: H1 1.003, H6 1.004, C18 1.355
C17: C3 1.511, C4 1.524, H16 1.088, H21 1.092
C18: C4 1.528, O13 1.216, N15 1.355
C19: H9 1.090, C11 1.517, H20 1.085, N22 1.476
N22: C3 1.412, N8 1.428, C19 1.476

Double bonds: O2=N8, C3=O10, O13=C18

SMILES: NC(=O)[C@@H]1CCN([N+](=O)[O-])C(=O)C1

Atoms in the order of the SMILES: N15, C18, O13, C4, C11, C19, N22, N8, O2, O14, C3, O10, C17